**Bond lengths and angles, computed (isolated molecules, atoms numbered as in the SMILES, hydrogens last)**

O[C@H](/C=C/CF)CF

bond: length (Å)
O1-C2: 1.411
C2-C3: 1.495
C3=C4: 1.331
C4-C5: 1.488
C5-F6: 1.392
C2-C7: 1.513
C7-F8: 1.392

angle: value (degrees)
O1-C2-C3: 109.8
O1-C2-C7: 110.1
C3-C2-C7: 109.7
C2-C3-C4: 124.2
C3-C4-C5: 122.4
C4-C5-F6: 109.9
C2-C7-F8: 108.4

CC[C@H](C)[C@]1(C)O[C@H]2CCCS[C@]2(NC(C)=O)O1

bond: length (Å)
C1-C2: 1.523
C2-C3: 1.529
C3-C4: 1.526
C3-C5: 1.530
C5-C6: 1.510
C5-O7: 1.435
O7-C8: 1.416
C8-C9: 1.505
C9-C10: 1.535
C10-C11: 1.528
C11-S12: 1.820
S12-C13: 1.813
C13-N14: 1.442
N14-C15: 1.384
C15-C16: 1.502
C15=O17: 1.216
C13-O18: 1.409
O18-C5: 1.456
C13-C8: 1.521

angle: value (degrees)
C1-C2-C3: 112.9
C2-C3-C4: 112.2
C2-C3-C5: 111.2
C4-C3-C5: 111.6
C3-C5-C6: 115.0
C3-C5-O7: 110.4
C3-C5-O18: 107.3
C6-C5-O7: 107.9
C6-C5-O18: 110.1
O7-C5-O18: 105.7
C5-O7-C8: 105.0
O7-C8-C9: 115.9
O7-C8-C13: 100.4
C9-C8-C13: 115.2